Computed effects of one substituent (isolated molecules, 298.15 K, ±0.5 kcal/mol)

Bond dissociation enthalpy:

substituent: molecule | product | bond dissociation enthalpy (kcal/mol)
benzyl: NC(CO)CCc1ccccc1 | NC([CH]Cc1ccccc1)CO + [H] | 99.4
mercapto: NC(CO)CS | NC([CH]S)CO + [H] | 94.3
cyclopropyl: NC(CO)CC1CC1 | NC([CH]C1CC1)CO + [H] | 97.1
methoxycarbonyl: COC(=O)CC(N)CO | COC(=O)[CH]C(N)CO + [H] | 95.5
hydroxymethyl: NC(CO)CCO | NC([CH]CO)CO + [H] | 99.4
aminomethyl: NCCC(N)CO | NC[CH]C(N)CO + [H] | 98.7
carbamoyl: NC(=O)CC(N)CO | NC(=O)[CH]C(N)CO + [H] | 96.0
amino: NCC(N)CO | N[CH]C(N)CO + [H] | 92.9
acetoxy: CC(=O)OCC(N)CO | CC(=O)O[CH]C(N)CO + [H] | 98.9
cyano: N#CCC(N)CO | N#C[CH]C(N)CO + [H] | 93.8
methoxy: COCC(N)CO | CO[CH]C(N)CO + [H] | 95.8
carboxy: NC(CO)CC(=O)O | NC([CH]C(=O)O)CO + [H] | 96.3

Cleavage of the disulfide with hydrogen with [H][H]:

substituent: molecule | product | reaction enthalpy (kcal/mol)
aminomethyl: CCCSSCCN | CCCS + NCCS | -3.9
ethyl: CCCSSCCC | CCCS + CCCS | -3.8
cyanomethyl: CCCSSCCC#N | CCCS + N#CCCS | -3.7
difluoromethyl: CCCSSCC(F)F | CCCS + FC(F)CS | -5.1
carboxy: CCCSSCC(=O)O | CCCS + O=C(O)CS | -3.8
methylsulfonyl: CCCSSCS(C)(=O)=O | CCCS + CS(=O)(=O)CS | -4.2
H: CCCSSC | CCCS + CS | -4.3